**Calculated conformers (gas phase, atoms numbered as in the SMILES, hydrogens last, from a machine-learned potential, ±0.4 kJ/mol)**

**C=CC[C@H]1CC[C@H]1C1CC1**

{"conformer": "1", "shape": "C1-C2-C3-C4 -117°; C2-C3-C4-C5 75°; C6-C7-C8-C9 -165°", "energy_above_the_lowest_kj_per_mol": 0.00}
{"conformer": "2", "shape": "C1-C2-C3-C4 -116°; C2-C3-C4-C5 68°; C6-C7-C8-C9 -168°", "energy_above_the_lowest_kj_per_mol": 1.15}
{"conformer": "3", "shape": "C1-C2-C3-C4 122°; C2-C3-C4-C5 175°; C6-C7-C8-C9 -94°", "energy_above_the_lowest_kj_per_mol": 1.21}
{"conformer": "4", "shape": "C1-C2-C3-C4 -115°; C2-C3-C4-C5 -178°; C6-C7-C8-C9 -90°", "energy_above_the_lowest_kj_per_mol": 1.49}
{"conformer": "5", "shape": "C1-C2-C3-C4 -115°; C2-C3-C4-C5 68°; C6-C7-C8-C9 21°", "energy_above_the_lowest_kj_per_mol": 2.95}

**C=CC[C@H]1CC[C@@H]1C1CC1**

{"conformer": "1", "shape": "C1-C2-C3-C4 -115°; C2-C3-C4-C5 70°; C6-C7-C8-C9 163°", "energy_above_the_lowest_kj_per_mol": 0.00}
{"conformer": "2", "shape": "C1-C2-C3-C4 123°; C2-C3-C4-C5 -175°; C6-C7-C8-C9 159°", "energy_above_the_lowest_kj_per_mol": 0.45}
{"conformer": "3", "shape": "C1-C2-C3-C4 118°; C2-C3-C4-C5 68°; C6-C7-C8-C9 93°", "energy_above_the_lowest_kj_per_mol": 0.66}
{"conformer": "4", "shape": "C1-C2-C3-C4 -119°; C2-C3-C4-C5 -176°; C6-C7-C8-C9 83°", "energy_above_the_lowest_kj_per_mol": 1.21}
{"conformer": "5", "shape": "C1-C2-C3-C4 -117°; C2-C3-C4-C5 69°; C6-C7-C8-C9 35°", "energy_above_the_lowest_kj_per_mol": 2.37}

**C=CC[C@H]1CC[C@@H]1C=O**

{"conformer": "1", "shape": "C1-C2-C3-C4 115°; C2-C3-C4-C5 -172°; C6-C7-C8-O9 -5°", "energy_above_the_lowest_kj_per_mol": 0.00}
{"conformer": "2", "shape": "C1-C2-C3-C4 -114°; C2-C3-C4-C5 69°; C6-C7-C8-O9 -107°", "energy_above_the_lowest_kj_per_mol": 1.72}
{"conformer": "3", "shape": "C1-C2-C3-C4 -114°; C2-C3-C4-C5 -170°; C6-C7-C8-O9 -2°", "energy_above_the_lowest_kj_per_mol": 3.15}
{"conformer": "4", "shape": "C1-C2-C3-C4 -12°; C2-C3-C4-C5 -177°; C6-C7-C8-O9 -28°", "energy_above_the_lowest_kj_per_mol": 3.77}